Computed reaction thermochemistry (gas phase, 298.15 K, machine-learned potential, ±0.04 eV)

reaction,ΔH (eV),ΔG (eV)
NC(=O)c1ccccc1CO + O[N+](=O)[O-] = NC(=O)c1cccc([N+](=O)[O-])c1CO + O,-1.194,-1.112
NC(=O)c1ccccc1Cc1ccccc1 + O[N+](=O)[O-] = NC(=O)c1cc([N+](=O)[O-])ccc1Cc1ccccc1 + O,-1.311,-1.240